# Calculated geometry (gas phase, Å, at the energy minimum)

37
C12H23NO
O 0.7065 0.3517 0.0659
H -4.2976 2.8134 -1.0756
H 2.5386 -0.7360 3.8792
H -0.1030 -1.0495 1.3471
H -3.2611 0.6336 -0.8780
H 0.0545 -2.9314 -1.7961
C 0.8461 -0.8406 0.8293
C 2.3956 -1.7665 -0.9398
C -0.0691 -2.0728 -1.1348
H 0.7677 -1.1537 3.5563
H 0.2799 -3.4843 1.1929
H -1.4971 0.5232 -0.7714
H -3.1980 3.3892 -2.3402
C -3.3304 3.2795 -1.2549
H -0.9985 4.0514 -1.1474
H -1.0134 -2.1937 -0.5994
H 2.3709 -0.8072 -1.4544
H 2.5197 -2.5547 -1.6835
C 1.1033 -1.9944 -0.1581
C 1.9223 -0.6748 1.8623
C 0.0750 2.6528 -0.0303
C -1.0379 3.0937 -0.6361
C 1.7353 -0.8621 3.1675
H 1.3218 -4.1371 -0.0732
H 3.2682 -1.7887 -0.2868
H -0.1316 -1.1735 -1.7441
C 1.1917 -3.3053 0.6197
H -2.2510 1.0900 -2.2634
H 2.8936 -0.3665 1.4916
C -2.3219 1.1038 -1.1671
H 0.8084 1.6337 1.6843
H 2.0315 -3.3038 1.3131
N -2.2889 2.4673 -0.6551
H -0.8244 1.1593 1.2023
C 0.1665 1.4347 0.8221
H 0.9671 3.2522 -0.1435
H -3.3399 4.2672 -0.8005

Structure: C=C[C@@H](OC/C=C\N(C)C)C(C)(C)C

29
C9H16N2O2
H 1.7941 -0.8848 -0.2747
H 1.0778 -1.1548 4.4405
H 2.9720 -0.6283 3.1740
H -0.4549 -1.5065 3.6386
N 1.0756 -0.8723 2.3781
C -3.0444 0.3474 -2.2503
H 0.8889 -2.6565 3.5157
C 0.3186 -1.0326 1.2392
C -0.2087 -1.0837 -1.1758
C 0.6262 -1.5925 3.5525
C -0.9038 1.1896 -1.2645
H -4.1149 0.4147 -2.3751
H 0.0982 -1.8371 -1.8993
O -0.2664 0.1303 -1.9426
H 2.9104 -1.7639 1.8091
H -0.6924 1.1287 -0.1907
H 1.0846 3.2864 -2.9655
H 2.7745 -0.0179 1.5290
H -2.5178 -0.4316 -2.7830
H 0.9546 1.5404 -2.9532
C 0.7459 -1.0043 -0.0358
C 2.5090 -0.8243 2.2099
H -0.7400 -1.1684 1.4368
H -1.2108 -1.3386 -0.8192
C -2.3931 1.2105 -1.4753
O -0.7441 3.5744 -1.2538
C -0.3160 2.5294 -1.7067
H -2.9141 2.0057 -0.9590
N 0.6908 2.4406 -2.5990

Structure: C=C[C@@H](OC/C=C/N(C)C)C(N)=O

29
C9H16N2O2
H -1.9575 -1.4555 1.8675
C 1.1516 1.1981 -1.6552
H -2.0587 1.6702 0.8503
H -2.0744 -2.1512 3.4653
C 0.5313 -1.5961 1.4308
H -0.3452 0.6902 2.1457
C -0.1913 -2.0249 2.7135
H 0.9550 0.2454 -1.1702
C 0.0082 3.0001 -2.8198
H 1.4299 -3.5763 1.2212
H -0.9838 3.3941 -3.0283
H 1.4547 -1.1057 1.7601
C -1.1217 1.4856 0.3434
H 0.8251 -3.9477 -1.1189
H 1.6151 1.0041 -2.6212
H 0.4407 2.6406 -3.7524
N -0.0892 1.9044 -1.8789
O 0.4163 -2.5377 3.6331
C -1.0359 2.0213 -0.8925
H 0.6336 3.8175 -2.4425
H -1.8765 2.6256 -1.2133
O -0.2435 -0.7269 0.6399
C 0.5484 -3.0331 -0.6156
H 1.8598 1.7758 -1.0499
C 0.8831 -2.8324 0.6561
H -0.0079 -2.2911 -1.1691
N -1.5235 -1.8024 2.7036
C -0.1368 0.6402 1.0736
H 0.8933 0.9681 0.9238

Structure: C=C[C@@H](OC/C=C\N(C)C)C(N)=O

32
C11H19NO
H 1.7352 -2.5686 3.1429
H 2.6400 -3.6998 1.3011
C 1.6825 -0.6685 0.4312
H -2.6693 2.6095 -1.1534
C 1.3341 0.5695 0.8184
C -0.4561 -0.2237 -2.8717
N 1.7916 -1.7990 1.2205
H -4.5233 0.9259 -1.0879
H 1.8804 -0.8540 -0.6197
C -0.7415 0.9578 -2.3273
H -0.2554 -0.3283 -3.9286
H -3.3108 -0.3872 -0.7467
C -2.4639 1.6565 -0.6843
H -3.8142 2.1189 1.0182
C -3.5790 0.6543 -0.6423
H -0.9613 0.1911 -0.3571
H 1.7030 2.5634 0.1361
H 1.1284 0.7985 1.8557
C -3.1550 1.3670 0.6133
H 1.5378 1.3599 -1.1499
O -0.1959 2.1137 -0.2857
H 0.7508 -1.1241 2.8942
H -0.7596 1.8542 -2.9389
C 1.1580 1.6727 -0.1720
C 2.8183 -2.7404 0.8193
H 2.7773 -2.8833 -0.2585
C 1.6974 -1.6009 2.6478
H -2.5964 0.8050 1.3475
H -0.4271 -1.1218 -2.2669
C -1.0633 1.1537 -0.8747
H 3.8261 -2.3988 1.0861
H 2.5116 -0.9733 3.0334

Structure: C=C[C@@H](OC/C=C/N(C)C)C1CC1

32
C11H19NO
H 2.3240 -2.0114 1.0517
H -1.4432 -1.4597 -2.7999
H -0.0660 -0.7393 -1.9627
H 1.1148 2.0112 2.6849
H -3.6059 -0.9013 -2.2320
C -0.9993 -0.5211 -2.4729
C 1.0392 1.2860 -1.0091
H -0.7998 0.0911 -3.3609
H 0.3101 0.2905 1.2677
H -3.4111 0.6950 -2.9752
C 0.6556 -2.0265 2.5112
C -0.3230 1.7857 -0.6223
H 2.9316 2.2808 2.8973
H -0.3453 2.6577 0.0179
H 0.2552 -3.3967 0.8039
N -1.9246 0.1307 -1.5674
C 1.3780 -1.5428 1.2886
H 3.3846 0.4487 1.3354
H 1.7813 2.0183 -0.6830
H 1.1160 -2.8061 3.0979
H -0.7465 -1.8733 0.7872
H 1.1454 1.1652 -2.0849
C -3.2934 0.1247 -2.0457
O 1.3712 -0.0012 -0.4793
C 0.1418 -2.3780 1.1408
H -3.9500 0.5521 -1.2916
H 0.1052 -1.2932 3.0826
H -2.3871 1.7868 -0.4564
C 2.3661 0.7226 1.5906
C 1.2860 -0.0876 0.9385
C 2.1286 1.7258 2.4335
C -1.5399 1.2653 -0.8867

Structure: C=C[C@@H](OC/C=C\N(C)C)C1CC1

36
C14H19NO2
H 2.1505 -0.2938 -0.2721
C 1.6805 -0.2350 -2.3720
C -1.4242 -1.0192 0.5894
H 1.0561 3.4517 2.2249
C 1.5751 0.1863 -1.0482
H -0.4099 -3.0018 -1.0159
H -0.6101 1.8016 -3.8040
H -2.9868 -0.2145 -1.2668
C -0.4069 -1.3429 1.4023
H 0.0878 -2.3020 1.3331
C 0.1311 -0.3661 2.3897
C 0.9012 0.3355 -3.3703
H 0.9907 -0.0015 -4.3928
N -2.0394 -1.8258 -0.3471
O 0.4891 1.6974 0.5290
H 1.2943 2.9881 4.6152
O 1.4365 0.1073 1.9835
H -1.6779 -0.9136 -2.2317
C -2.4999 -1.1472 -1.5452
C 0.6808 1.2057 -0.7331
C 1.2774 2.4547 2.5836
H -0.5488 0.4769 2.5095
H 1.6396 1.2076 4.2343
H 0.2807 -0.8260 3.3664
H 2.3744 -1.0278 -2.6154
H 2.4626 1.5264 1.0578
C -1.4207 -3.1061 -0.5995
H -1.8526 -0.0242 0.6538
C 0.0027 1.3464 -3.0384
H -0.7942 2.5715 -1.4515
C 1.4736 1.4162 1.5134
H -3.2238 -1.7757 -2.0613
H -1.3558 -3.6732 0.3274
H -2.0349 -3.6627 -1.3040
C 1.4098 2.2035 3.8824
C -0.1086 1.7822 -1.7262

Structure: C=C[C@@H](OC/C=C/N(C)C)Oc1ccccc1